**Vibrations of [SiH3]/C=C\c1cccc([C@@H]2CO2)c1, C10H12OSi (calculated, isolated molecules, harmonic)**

Frequencies (harmonic, cm-1): 36, 67, 72, 136, 154, 170, 206, 256, 337, 361, 397, 438, 468, 560, 583, 602, 654, 674, 712, 716, 756, 784, 822, 862, 880, 924, 937, 946, 957, 964, 975, 994, 1011, 1016, 1029, 1103, 1109, 1150, 1164, 1175, 1185, 1210, 1260, 1283, 1303, 1346, 1401, 1432, 1477, 1515, 1531, 1622, 1648, 1656, 2236, 2250, 2252, 3106, 3120, 3139, 3141, 3174, 3180, 3180, 3202, 3206
Zero-point energy: 117.5 kcal/mol
Entropy at 298.15 K (vibrations below 60 cm^-1 counted as 60): 449.6 J/(mol K)
Rotational constants (GHz): 0.980, 0.688, 0.437